Effects of one substituent, calculated (isolated molecules, 298.15 K, from a machine-learned potential, ±2 kJ/mol)

Bond dissociation enthalpy

substituent	molecule	product	bond dissociation enthalpy (kJ/mol)
ethyl	CCC(NC(=O)c1ccccc1)C1CC1	CCC(NC(=O)c1c[c]ccc1)C1CC1 + [H]	471.4
acetyl	CC(=O)C(NC(=O)c1ccccc1)C1CC1	CC(=O)C(NC(=O)c1c[c]ccc1)C1CC1 + [H]	471.6
amino	NC(NC(=O)c1ccccc1)C1CC1	NC(NC(=O)c1c[c]ccc1)C1CC1 + [H]	471.7
isopropyl	CC(C)C(NC(=O)c1ccccc1)C1CC1	CC(C)C(NC(=O)c1c[c]ccc1)C1CC1 + [H]	471.7
acetoxy	CC(=O)OC(NC(=O)c1ccccc1)C1CC1	CC(=O)OC(NC(=O)c1c[c]ccc1)C1CC1 + [H]	471.8
methylthio	CSC(NC(=O)c1ccccc1)C1CC1	CSC(NC(=O)c1c[c]ccc1)C1CC1 + [H]	471.9
carbamoyl	NC(=O)C(NC(=O)c1ccccc1)C1CC1	NC(=O)C(NC(=O)c1c[c]ccc1)C1CC1 + [H]	472.2
hydroxymethyl	O=C(NC(CO)C1CC1)c1ccccc1	O=C(NC(CO)C1CC1)c1c[c]ccc1 + [H]	472.3

substituent	molecule	product	bond dissociation enthalpy (kJ/mol)
bromo	CC(=O)CCCCBr	[CH2]CC(C)=O + [CH2]CBr	367.0
tert-butyl	CC(=O)CCCCC(C)(C)C	[CH2]CC(C)=O + [CH2]CC(C)(C)C	370.2
isopropyl	CC(=O)CCCCC(C)C	[CH2]CC(C)=O + [CH2]CC(C)C	372.0
cyclopropyl	CC(=O)CCCCC1CC1	[CH2]CC(C)=O + [CH2]CC1CC1	372.3
methyl	CCCCCC(C)=O	[CH2]CC + [CH2]CC(C)=O	372.4
benzyl	CC(=O)CCCCCc1ccccc1	[CH2]CC(C)=O + [CH2]CCc1ccccc1	373.3
ethynyl	C#CCCCCC(C)=O	C#CC[CH2] + [CH2]CC(C)=O	378.6
fluoro	CC(=O)CCCCF	[CH2]CC(C)=O + [CH2]CF	379.0

Proton affinity

substituent	molecule	product	proton affinity (kJ/mol)
cyano	N#CCC(=O)CCc1ccccc1	N#CCC(=[OH+])CCc1ccccc1	805.8
nitro	O=C(CCc1ccccc1)C[N+](=O)[O-]	O=[N+]([O-])CC(=[OH+])CCc1ccccc1	829.0
methylsulfonyl	CS(=O)(=O)CC(=O)CCc1ccccc1	CS(=O)(=O)CC(=[OH+])CCc1ccccc1	847.4
mercapto	O=C(CS)CCc1ccccc1	[OH+]=C(CS)CCc1ccccc1	858.9
isopropyl	CC(C)CC(=O)CCc1ccccc1	CC(C)CC(=[OH+])CCc1ccccc1	866.1
acetoxy	CC(=O)OCC(=O)CCc1ccccc1	CC(=O)OCC(=[OH+])CCc1ccccc1	867.3
benzyl	O=C(CCc1ccccc1)CCc1ccccc1	[OH+]=C(CCc1ccccc1)CCc1ccccc1	880.7
methoxycarbonyl	COC(=O)CC(=O)CCc1ccccc1	COC(=O)CC(=[OH+])CCc1ccccc1	900.3